Enthalpies of homolysis of COCC(O)OC(C)=O (computed, isolated molecules, 298.15 K, ±0.5 kcal/mol):

bond: radicals formed | enthalpy of homolysis (kcal/mol)
- O-H: COCC([O])OC(C)=O + hydrogen atom, [H] | 106.9
- C-O: COC[CH]OC(C)=O + hydroxyl radical, [OH] | 102.1
- C-H: [CH2]C(=O)OC(O)COC + hydrogen atom, [H] | 100.1
- C-H: [CH2]OCC(O)OC(C)=O + hydrogen atom, [H] | 98.7
- C-H: COC[C](O)OC(C)=O + hydrogen atom, [H] | 98.3
- C-O: COCC([O])O + acetyl radical, C[C]=O | 97.8
- C-H: CO[CH]C(O)OC(C)=O + hydrogen atom, [H] | 96.0
- C-C: COCC(O)O[C]=O + methyl radical, [CH3] | 94.9
- C-O: COC[CH]O + CC([O])=O | 91.3
- C-C: [CH2]OC + CC(=O)O[CH]O | 86.6
- C-O: methoxy radical, C[O] + [CH2]C(O)OC(C)=O | 86.1
- C-O: methyl radical, [CH3] + CC(=O)OC(O)C[O] | 83.6